Conformers (calculated, gas phase, atoms numbered as in the SMILES, hydrogens last, machine-learned potential, ±0.1 kcal/mol)

**CC(C)(C)[C@@H]1[C@@H](NO)CNC[C@@H]1C(=O)N[C@H]1CCCCCCO1**

conformer	shape	energy above the lowest (kcal/mol)
1	C1-C2-C5-C6 169°; C5-C6-N7-O8 70°; C6-N7-O8-H36 -118°; C11-C12-C13-O14 131°; C12-C13-N15-C16 171°; C2 on C5 equatorial; N7 on C6 equatorial; C13 on C12 axial; hydrogen bond N15-H···N10 1.97 Å	0.00
2	C1-C2-C5-C6 -71°; C5-C6-N7-O8 -94°; C6-N7-O8-H36 -123°; C11-C12-C13-O14 129°; C12-C13-N15-C16 175°; C2 on C5 equatorial; N7 on C6 equatorial; C13 on C12 axial; hydrogen bond N15-H···N10 2.00 Å	1.12
3	C1-C2-C5-C6 37°; C5-C6-N7-O8 71°; C6-N7-O8-H36 -119°; C11-C12-C13-O14 -94°; C12-C13-N15-C16 177°; C2 on C5 equatorial; N7 on C6 equatorial; C13 on C12 axial	3.11
4	C1-C2-C5-C6 -80°; C5-C6-N7-O8 -173°; C6-N7-O8-H36 54°; C11-C12-C13-O14 133°; C12-C13-N15-C16 171°; C2 on C5 equatorial; N7 on C6 equatorial; C13 on C12 axial; hydrogen bond N15-H···N10 1.97 Å	4.29
5	C1-C2-C5-C6 -83°; C5-C6-N7-O8 71°; C6-N7-O8-H36 -120°; C11-C12-C13-O14 -93°; C12-C13-N15-C16 173°; C2 on C5 equatorial; N7 on C6 equatorial; C13 on C12 axial	5.58

**CC(C)(C)[C@@H]1[C@@H](O)CC[C@H]1NO**

conformer	shape	energy above the lowest (kcal/mol)
1	C1-C2-C5-C6 -172°; C5-C6-O7-H24 -67°; C9-C10-N11-O12 -79°; C10-N11-O12-H31 127°	0.00
2	C1-C2-C5-C6 -66°; C5-C6-O7-H24 52°; C9-C10-N11-O12 -74°; C10-N11-O12-H31 125°	0.71
3	C1-C2-C5-C6 -54°; C5-C6-O7-H24 64°; C9-C10-N11-O12 -171°; C10-N11-O12-H31 -128°	0.75
4	C1-C2-C5-C6 179°; C5-C6-O7-H24 172°; C9-C10-N11-O12 176°; C10-N11-O12-H31 126°	1.40
5	C1-C2-C5-C6 58°; C5-C6-O7-H24 172°; C9-C10-N11-O12 66°; C10-N11-O12-H31 -126°	1.84

**CC(C)(C)[C@H]1[C@@H](NO)CC[C@@H]1O**

conformer	shape	energy above the lowest (kcal/mol)
1	C1-C2-C5-C6 170°; C5-C6-N7-O8 172°; C6-N7-O8-H25 126°; C10-C11-O12-H31 -174°	0.00
2	C1-C2-C5-C6 68°; C5-C6-N7-O8 -80°; C6-N7-O8-H25 119°; C10-C11-O12-H31 -175°	2.20
3	C1-C2-C5-C6 -175°; C5-C6-N7-O8 -170°; C6-N7-O8-H25 -125°; C10-C11-O12-H31 61°	2.30
4	C1-C2-C5-C6 68°; C5-C6-N7-O8 -167°; C6-N7-O8-H25 -124°; C10-C11-O12-H31 -179°	3.05